## Torsional profiles of FC(F)(F)c1ccc(C2C=CC=CC=C2)cc1 (calculated, isolated molecules, the rest relaxed at each angle, atoms numbered as in the SMILES, hydrogens last, ±0.1 kcal/mol)

{"f1_c2_c5_c6_angle_degrees": 0, "energy_kcal_per_mol": 0.1}
{"f1_c2_c5_c6_angle_degrees": 60, "energy_kcal_per_mol": 0.0}
{"f1_c2_c5_c6_angle_degrees": 120, "energy_kcal_per_mol": 0.1}
{"f1_c2_c5_c6_angle_degrees": 180, "energy_kcal_per_mol": 0.0}
{"f1_c2_c5_c6_angle_degrees": 240, "energy_kcal_per_mol": 0.1}
{"f1_c2_c5_c6_angle_degrees": 300, "energy_kcal_per_mol": 0.0}